Geometry (calculated, isolated molecules, Å, at the energy minimum)

C[Si](C)(C)[C@]1(Cc2ccncc2N)[C@H](Br)C[C@@H]1S, C13H21BrN2SSi

39
C[Si](C)(C)[C@]1(Cc2ccncc2N)[C@H](Br)C[C@@H]1S C13H21BrN2SSi
H 1.3187 -2.0327 -0.7017
C -0.4544 0.2538 0.0724
C 2.3899 1.8328 -1.0808
S -1.2691 -2.1991 -1.4484
H 1.3458 -0.5453 1.0045
H -3.6293 0.6640 1.2317
N 2.2569 -1.8444 -1.0211
N 3.7928 0.9625 -2.8092
C -0.8250 -2.0624 2.1005
H -1.1044 1.8185 2.8830
H 0.0145 -0.3513 -1.9712
C -0.9049 0.7660 3.0734
H -0.2240 2.0175 -1.1939
C -0.8238 -0.4601 -1.2789
C 3.4181 -0.2566 -2.4347
H -1.4774 0.4664 3.9541
H -2.3355 -2.1902 -0.6414
C -3.2491 -0.3324 1.4541
H -1.1509 -2.8267 1.3983
C 1.9903 0.5589 -0.6862
H -1.9740 0.9670 -2.6002
H 3.8499 -1.0842 -2.9884
H -3.6096 -1.0134 0.6823
Br -1.8969 2.9431 0.3319
C 1.0408 0.3505 0.4575
C 2.5277 -0.5269 -1.3897
H 0.1517 0.6538 3.3201
H 3.5955 2.9803 -2.4455
H -3.6903 -0.6551 2.4000
H -1.2416 -2.3043 3.0812
H 0.2601 -2.1318 2.1879
H -2.8208 0.4072 -1.1311
Si -1.3874 -0.3357 1.6427
C -1.8537 0.6417 -1.5705
C 3.2791 1.9942 -2.1340
H 1.1413 1.1874 1.1520
C -1.0121 1.5101 -0.6435
H 2.5420 -2.5241 -1.7075
H 2.0191 2.7009 -0.5499

Rotational constants (GHz): 0.357, 0.225, 0.177

C[Si](C)(C)[C@@]1(Cc2nncs2)NCC[C@@H]2C[C@H]21, C12H21N3SSi

38
C[Si](C)(C)[C@@]1(Cc2nncs2)NCC[C@@H]2C[C@H]21 C12H21N3SSi
H 1.4690 3.0564 -0.0351
H 0.2283 1.3050 -2.2353
H -2.0040 0.4779 -2.3642
H -1.8153 0.3686 0.5409
N 1.0487 -3.2759 -0.6905
H 3.0573 0.4307 0.3899
H -0.5242 1.6136 2.5379
C -0.7518 -4.4764 -0.2416
H 1.2278 3.3245 -1.8155
C 2.6250 -0.3656 0.9983
H 0.3524 -2.4910 1.8066
H 0.3576 -1.4745 3.2466
H -1.0487 -1.4862 2.1846
N -1.5025 0.0942 -0.3817
C 0.8955 2.8190 -0.9196
C 0.5334 1.4174 2.3523
C 0.1189 -2.3958 -0.9386
Si 0.8024 -0.0918 1.2714
H -2.6387 3.0566 -0.9899
H 1.5049 -0.9678 -1.5757
C 0.4294 -1.0145 -1.4038
H -1.3239 -5.3374 0.0644
H -1.7375 2.7611 -2.4783
H -0.7283 2.4331 0.3893
H -3.2771 0.7776 -1.2052
C -0.5587 2.5260 -0.6764
H 2.7998 -1.3179 0.4956
H 0.9837 2.3278 1.9595
H 0.9940 1.2155 3.3221
C -1.8498 2.4516 -1.4383
H -0.0621 -0.8469 -2.3670
C 0.3427 1.4300 -1.1594
H 3.1564 -0.3870 1.9510
C 0.0416 -1.5245 2.2023
C -0.0013 0.1228 -0.4534
C -2.2124 0.9149 -1.3871
N 0.5481 -4.4821 -0.2733
S -1.4807 -2.9887 -0.6825

Rotational constants (GHz): 0.626, 0.318, 0.261